Distorted molecules, computed positions (Å) and forces (kcal/mol/Å, ±0.2). Atoms in the order of the SMILES, hydrogens last

**C=C[C@H](CF)N/C=C/C(=O)OC**

Energy above the relaxed shape: 23.1 kcal/mol

24
positions, forces
C 1.628 -1.663 1.706 0.5 -0.2 -0.1
C 0.317 -1.644 1.481 -0.3 -0.2 0.0
C -0.569 -0.477 1.820 0.1 0.0 -0.2
C -1.261 -0.789 3.133 -0.6 0.3 -0.3
F -2.169 0.216 3.442 0.3 -0.3 -0.1
N -1.586 -0.258 0.814 -1.4 0.5 -0.4
C -1.279 0.287 -0.400 -0.9 -0.1 0.9
C -0.050 0.468 -0.918 1.7 0.2 -0.9
C 0.056 1.049 -2.255 -5.9 -0.1 1.4
O -0.863 1.384 -2.969 1.2 -0.4 1.4
O 1.349 1.180 -2.621 2.4 2.4 -12.9
C 1.536 1.758 -3.914 -37.4 -52.7 -53.0
H 2.223 -2.539 1.492 -0.2 0.4 0.1
H 2.143 -0.795 2.100 0.0 -0.1 0.0
H -0.189 -2.509 1.068 0.2 0.0 0.0
H 0.045 0.424 1.945 0.0 0.0 0.1
H -0.532 -0.850 3.936 0.3 0.0 0.4
H -1.817 -1.724 3.061 0.0 0.1 0.1
H -2.488 0.004 1.178 1.1 -0.3 -0.2
H -2.133 0.580 -0.997 0.1 0.0 -0.1
H 0.860 0.199 -0.406 -0.2 -0.1 0.0
H 1.102 2.754 -3.952 -4.6 -4.6 -4.6
H 2.608 1.802 -4.062 -1.4 -4.7 -3.9
H 0.929 0.956 -4.908 45.0 59.9 72.2

Bond to hydrogen, length, relaxed length, force on H away from its neighbour:
C1–H13 1.080 1.080 -0.5
C1–H14 1.083 1.083 -0.1
C2–H15 1.084 1.084 -0.1
C3–H16 1.097 1.097 0.0
C4–H17 1.086 1.086 0.5
C4–H18 1.090 1.090 -0.1
N6–H19 1.007 1.007 -1.1
C7–H20 1.082 1.082 0.0
C8–H21 1.078 1.078 -0.1
C12–H22 1.087 1.087 -2.2
C12–H23 1.083 1.083 -1.0
C12–H24 1.414 1.088 -104.0

**CC(=O)Cc1ccc([S@](C)=O)o1**

Energy above the relaxed shape: 78.4 kcal/mol

22
positions, forces
C -0.914 -0.789 -2.490 93.1 61.7 115.5
C -2.136 -0.586 -1.660 -22.3 -108.2 -127.4
O -3.156 -1.135 -2.112 9.9 30.3 27.0
C -2.063 0.022 -0.399 -121.5 56.6 59.2
C -0.979 -0.278 0.450 63.0 -44.8 78.2
C -0.729 -1.229 1.510 -233.8 -17.8 -107.2
C 0.509 -1.125 1.799 164.7 -92.3 179.0
C 1.011 -0.120 1.168 144.1 55.6 -9.7
S 2.800 0.425 1.155 -58.2 -5.9 -15.8
C 2.324 2.147 1.226 0.1 57.9 -26.1
O 3.220 0.225 -0.247 12.2 -1.3 4.0
O 0.233 0.408 0.297 -70.1 17.1 -36.1
H -0.364 0.194 -2.413 -10.4 -9.6 -15.0
H -0.860 -1.115 -3.446 -21.2 -26.0 -63.1
H -0.069 -1.322 -1.882 -40.2 5.2 -18.4
H -3.187 -0.294 0.063 73.1 21.0 -15.6
H -2.137 1.128 -0.546 1.3 -13.5 2.0
H -1.550 -2.003 1.724 38.0 31.6 1.9
H 1.113 -1.678 2.707 -37.8 30.8 -61.1
H 1.656 2.416 0.269 36.6 -18.4 47.6
H 3.355 2.689 1.104 -47.6 -14.8 9.5
H 1.738 2.474 2.159 27.0 -15.4 -28.3

Bond to hydrogen, length, relaxed length, force on H away from its neighbour:
C1–H13 1.129 1.090 -14.4
C1–H14 1.011 1.085 66.9
C1–H15 1.170 1.091 -41.0
C4–H16 1.256 1.086 -76.5
C4–H17 1.118 1.093 -13.7
C6–H18 1.148 1.076 -48.1
C7–H19 1.223 1.077 -78.0
C10–H20 1.198 1.087 -62.6
C10–H21 1.171 1.086 -49.7
C10–H22 1.149 1.088 -41.1

**C=C(C)CNC(=O)[C@H](N)O**

Energy above the relaxed shape: 220.8 kcal/mol

22
positions, forces
C 1.606 2.765 1.411 -48.7 -183.8 -253.4
C 1.221 1.464 0.806 6.3 -6.7 96.7
C 1.047 0.126 1.700 510.0 356.0 -68.0
C 1.140 0.972 -0.673 -47.3 166.4 86.5
N -0.055 0.439 -0.931 -63.1 -170.3 -43.2
C -0.313 -0.947 -1.090 293.7 10.3 68.4
O 0.804 -1.814 -0.948 -138.0 90.8 -26.8
C -1.563 -1.436 -1.219 -186.9 -67.2 -138.3
N -2.615 -0.631 -0.574 42.3 -64.4 42.1
O -1.708 -2.956 -1.021 -73.3 94.2 14.5
H 1.578 2.907 2.331 0.2 35.0 181.1
H 1.657 3.362 0.563 12.8 52.2 -10.2
H 1.988 -0.627 1.604 -43.1 42.2 -15.0
H 0.477 -0.375 1.942 -446.0 -342.8 115.8
H 1.296 0.391 2.833 -1.0 10.3 -43.4
H 1.865 0.369 -0.717 126.1 -107.5 -29.7
H 1.210 1.884 -1.173 19.9 27.5 -41.0
H -0.870 0.903 -0.827 -66.5 52.7 9.6
H -1.863 -1.412 -2.414 25.2 8.2 56.3
H -3.495 -0.957 -0.983 6.7 1.0 10.3
H -2.429 -1.230 0.307 -41.2 43.0 -11.8
H -0.816 -3.021 -1.090 111.8 -47.1 -0.6

Bond to hydrogen, length, relaxed length, force on H away from its neighbour:
C1–H11 0.931 1.081 184.2
C1–H12 1.038 1.081 39.0
C3–H13 1.209 1.091 -58.6
C3–H14 0.797 1.091 570.0
C3–H15 1.190 1.087 -39.2
C4–H16 0.944 1.090 166.9
C4–H17 1.042 1.089 45.1
N5–H18 0.944 1.008 84.4
C8–H19 1.232 1.095 -60.6
N9–H20 1.024 1.010 -10.2
N9–H21 1.081 1.014 -40.5
O10–H22 0.897 0.968 114.6

**CC[C@H](N)C[S@](C)=O**

Energy above the relaxed shape: 7.8 kcal/mol

21
positions, forces
C -0.020 -2.431 0.948 -27.7 -2.9 -18.4
C 0.251 -1.945 -0.480 9.7 27.9 9.3
C -0.331 -0.505 -0.719 -33.7 -67.4 -39.0
N -0.137 -0.226 -2.161 -4.0 -10.2 2.9
C 0.313 0.508 0.091 17.2 43.1 -2.6
S -0.546 2.110 -0.115 -27.5 -8.9 6.4
C 0.515 3.078 0.983 -28.0 -37.5 38.3
O -1.901 1.913 0.546 35.0 8.3 -11.0
H 0.491 -1.806 1.663 -0.1 2.0 8.3
H -1.126 -2.447 1.141 23.2 5.6 0.0
H 0.309 -3.450 1.057 6.5 -7.8 3.8
H 1.349 -1.891 -0.675 -17.2 -4.2 0.9
H -0.207 -2.611 -1.216 2.0 0.3 1.8
H -1.421 -0.589 -0.466 16.1 7.0 -0.1
H -0.599 0.642 -2.409 -1.5 -4.7 -4.2
H -0.540 -1.001 -2.718 6.0 21.6 11.9
H 0.252 0.314 1.131 0.1 -5.9 24.0
H 1.345 0.644 -0.238 2.3 1.3 2.2
H 0.451 2.560 1.994 5.2 15.9 -26.4
H 1.516 3.066 0.606 12.1 6.4 -5.5
H 0.041 4.041 1.070 4.3 9.8 -2.7

Bond to hydrogen, length, relaxed length, force on H away from its neighbour:
C1–H9 1.078 1.090 6.6
C1–H10 1.123 1.089 -22.9
C1–H11 1.076 1.089 9.8
C2–H12 1.116 1.092 -17.3
C2–H13 1.093 1.093 -2.2
C3–H14 1.122 1.098 -16.2
N4–H15 1.014 1.013 -2.3
N4–H16 1.036 1.012 -24.9
C5–H17 1.060 1.091 24.6
C5–H18 1.092 1.092 1.7
C7–H19 1.138 1.089 -31.0
C7–H20 1.070 1.089 13.2
C7–H21 1.077 1.087 6.7

**NC[C@H](CCO)c1ccccc1**

Energy above the relaxed shape: 33.0 kcal/mol

27
positions, forces
N -0.282 -2.914 -0.300 45.2 -24.4 -27.5
C -0.665 -1.544 -0.536 -8.9 36.6 15.6
C 0.302 -0.519 0.095 24.6 18.0 -3.1
C 0.258 -0.416 1.607 -11.4 -19.9 19.1
C 0.714 -1.666 2.467 -7.4 23.9 -59.0
O -0.236 -2.661 2.484 -9.6 -33.1 -66.8
C 0.153 0.940 -0.503 -86.1 -89.6 52.3
C -1.140 1.578 -0.371 90.0 1.2 -28.7
C -1.259 2.792 -0.952 -88.8 32.6 29.7
C -0.236 3.397 -1.670 -21.6 46.2 -24.3
C 0.925 2.748 -1.891 4.0 -69.3 56.6
C 1.132 1.449 -1.202 51.5 78.7 -78.7
H 0.669 -3.134 -0.758 -45.7 13.3 21.4
H -0.950 -3.520 -0.776 5.6 0.7 6.9
H -0.749 -1.231 -1.547 3.7 -5.4 -32.0
H -1.695 -1.408 -0.172 7.7 -0.8 9.0
H 1.348 -0.836 -0.157 -16.0 2.0 -2.1
H 0.843 0.424 1.927 15.9 11.2 0.5
H -0.767 -0.119 1.895 5.1 -11.1 3.2
H 0.742 -1.318 3.428 18.2 20.9 58.5
H 1.689 -2.064 2.113 -4.8 11.3 5.8
H -0.218 -2.905 1.474 -17.2 -5.5 49.7
H -1.885 1.146 0.179 -40.4 -23.3 28.1
H -2.312 3.296 -0.722 57.7 -14.2 -22.2
H -0.431 4.407 -2.104 7.3 -22.7 8.3
H 1.721 3.156 -2.408 29.8 18.8 -25.0
H 2.076 0.924 -1.377 -8.5 3.8 4.9

Bond to hydrogen, length, relaxed length, force on H away from its neighbour:
N1–H13 1.078 1.012 -52.1
N1–H14 1.020 1.012 -7.3
C2–H15 1.062 1.093 28.6
C2–H16 1.101 1.092 -4.3
C3–H17 1.122 1.095 -15.0
C4–H18 1.072 1.094 17.6
C4–H19 1.105 1.093 -6.9
C5–H20 1.022 1.089 62.6
C5–H21 1.111 1.099 -10.1
O6–H22 1.039 0.973 -47.3
C8–H23 1.022 1.082 54.4
C9–H24 1.190 1.081 -61.4
C10–H25 1.116 1.081 -25.0
C11–H26 1.033 1.081 42.9
C12–H27 1.094 1.082 -9.9

**C=C[C@H](O/C=C/CC)SC**

Energy above the relaxed shape: 107.1 kcal/mol

24
positions, forces
C -1.977 -1.778 0.647 -145.1 -316.3 -375.5
C -1.516 -1.025 1.357 235.3 298.9 312.7
C 0.052 -0.685 1.445 -54.3 -124.2 37.4
O 0.801 -1.158 0.423 10.0 -38.5 9.3
C 0.836 -0.390 -0.619 -53.5 115.8 -81.4
C 0.085 0.796 -0.939 16.3 -60.2 23.7
C 0.292 1.546 -2.272 -146.7 -44.4 44.1
C -1.190 1.546 -3.085 49.9 52.5 84.0
S 0.709 -1.484 2.978 12.0 12.7 -9.5
C 2.360 -0.615 3.091 -47.9 65.1 -126.6
H -1.230 -2.236 -0.306 -46.4 25.9 65.2
H -3.013 -2.057 0.406 11.5 3.1 18.8
H -1.896 -0.516 2.243 -19.3 -1.8 -9.0
H 0.181 0.279 1.562 11.9 116.8 10.8
H 1.458 -0.764 -1.388 21.5 -6.7 -11.4
H -0.824 1.040 -0.300 34.0 0.3 -18.4
H 0.941 1.049 -2.847 63.2 -31.9 -49.3
H 0.427 2.537 -2.124 29.1 67.2 11.1
H -1.339 0.589 -3.359 -24.5 -76.8 -12.2
H -1.983 1.973 -2.392 22.3 -14.5 -25.7
H -1.071 2.077 -3.979 -0.4 29.4 -25.2
H 2.138 0.519 3.067 12.5 -41.1 20.9
H 3.033 -0.722 2.150 -31.2 -9.2 31.7
H 2.834 -1.037 3.862 39.8 -22.1 74.5

Bond to hydrogen, length, relaxed length, force on H away from its neighbour:
C1–H11 1.295 1.081 -83.9
C1–H12 1.100 1.080 -15.7
C2–H13 1.090 1.083 -1.4
C3–H14 0.980 1.096 117.8
C5–H15 1.057 1.083 23.3
C6–H16 1.138 1.083 -37.4
C7–H17 0.999 1.091 85.3
C7–H18 1.011 1.093 71.4
C8–H19 1.007 1.090 80.0
C8–H20 1.136 1.090 -36.7
C8–H21 1.047 1.089 36.4
C10–H22 1.156 1.087 -43.2
C10–H23 1.162 1.087 -42.9
C10–H24 0.999 1.088 85.8